Geometry of NCCC(O)(O)c1ccc(N)cc1, C9H14N2O2 (computed, isolated molecules, Å, at the energy minimum)

Rotational constants (GHz): 2.170, 0.392, 0.371

27
NCCC(O)(O)c1ccc(N)cc1 C9H14N2O2
H 3.185 1.270 2.146
H 3.334 1.407 0.394
C -0.439 -0.077 -0.433
H -0.498 -2.196 -0.164
C -2.598 0.993 -0.673
N 3.698 -0.520 1.086
H -2.960 -2.344 -0.254
H -5.093 0.436 -1.041
O 1.614 -1.226 -0.589
C -3.245 -0.237 -0.544
H 0.977 1.507 1.220
H -5.004 -1.205 -0.821
O 1.565 0.993 -1.252
H 2.516 -1.211 -0.220
C -2.473 -1.383 -0.358
H 3.561 -1.071 1.924
C 1.485 0.557 1.050
C 2.985 0.762 1.198
C -1.087 -1.302 -0.302
C -1.213 1.067 -0.618
H 1.359 0.652 -2.127
C 1.069 0.035 -0.328
H -3.182 1.892 -0.817
H -0.725 2.025 -0.732
N -4.642 -0.310 -0.538
H 1.117 -0.148 1.798
H 4.693 -0.367 0.994